## Calculated conformers (gas phase, atoms numbered as in the SMILES, hydrogens last, ±0.004 eV)

### CSc1c[nH]c2cc(C(C)(C)C)ccc12

conformer: shape | relative energy (eV)
- 1: C1-S2-C3-C4 106°; C7-C8-C9-C10 -2° | 0.000
- 2: C1-S2-C3-C4 -106°; C7-C8-C9-C10 -60° | 0.026
- 3: C1-S2-C3-C4 -1°; C7-C8-C9-C10 -121° | 0.070
- 4: C1-S2-C3-C4 -37°; C7-C8-C9-C10 -179° | 0.120

### CCN1CCN(S)CC1

- 1: C1-C2-N3-C4 171°; C5-N6-S7-H19 -64°; C2 on N3 equatorial; S7 on N6 equatorial | 0.000
- 2: C1-C2-N3-C4 63°; C5-N6-S7-H19 65°; C2 on N3 equatorial; S7 on N6 equatorial | 0.052
- 3: C1-C2-N3-C4 171°; C5-N6-S7-H19 66°; C2 on N3 equatorial; S7 on N6 axial | 0.091
- 4: C1-C2-N3-C4 -169°; C5-N6-S7-H19 -117°; C2 on N3 equatorial; S7 on N6 equatorial | 0.115

### COC(=O)Nc1c(Cn2ccnc2N)cc(N)nc1F

- 1: C1-O2-C3-O4 5°; O2-C3-N5-C6 -175°; C3-N5-C6-C7 -55°; C6-C7-C8-N9 -42°; C7-C8-N9-C10 -49°; hydrogen bond N14-H···O4 2.13 Å | 0.000
- 2: C1-O2-C3-O4 1°; O2-C3-N5-C6 167°; C3-N5-C6-C7 65°; C6-C7-C8-N9 160°; C7-C8-N9-C10 94° | 0.042
- 3: C1-O2-C3-O4 0°; O2-C3-N5-C6 -167°; C3-N5-C6-C7 -67°; C6-C7-C8-N9 -165°; C7-C8-N9-C10 -92° | 0.049
- 4: C1-O2-C3-O4 -1°; O2-C3-N5-C6 -15°; C3-N5-C6-C7 77°; C6-C7-C8-N9 161°; C7-C8-N9-C10 102° | 0.105
- 5: C1-O2-C3-O4 1°; O2-C3-N5-C6 -177°; C3-N5-C6-C7 117°; C6-C7-C8-N9 90°; C7-C8-N9-C10 77° | 0.124

### CC(=O)N1CO[C@H]2OCO[C@]2(CC[C@@H]2CCCCSC2)C1

- 1: C1-C2-N4-C5 8°; O10-C11-C12-C13 -30°; C11-C12-C13-C14 -61°; C12-C13-C14-C15 -71° | 0.000
- 2: C1-C2-N4-C5 -179°; O10-C11-C12-C13 -56°; C11-C12-C13-C14 174°; C12-C13-C14-C15 -168° | 0.023
- 3: C1-C2-N4-C5 -176°; O10-C11-C12-C13 58°; C11-C12-C13-C14 -179°; C12-C13-C14-C15 -175° | 0.079
- 4: C1-C2-N4-C5 13°; O10-C11-C12-C13 63°; C11-C12-C13-C14 -179°; C12-C13-C14-C15 58° | 0.085
- 5: C1-C2-N4-C5 -175°; O10-C11-C12-C13 -55°; C11-C12-C13-C14 -175°; C12-C13-C14-C15 -63° | 0.091

### CC(=O)N1CO[C@H]2OCO[C@@]2(CC[C@H]2CCCCSC2)C1

- 1: C1-C2-N4-C5 -173°; O10-C11-C12-C13 -56°; C11-C12-C13-C14 176°; C12-C13-C14-C15 50° | 0.000
- 2: C1-C2-N4-C5 -9°; O10-C11-C12-C13 60°; C11-C12-C13-C14 -167°; C12-C13-C14-C15 172° | 0.030
- 3: C1-C2-N4-C5 -172°; O10-C11-C12-C13 62°; C11-C12-C13-C14 -168°; C12-C13-C14-C15 -57° | 0.059
- 4: C1-C2-N4-C5 -170°; O10-C11-C12-C13 174°; C11-C12-C13-C14 174°; C12-C13-C14-C15 172° | 0.071
- 5: C1-C2-N4-C5 -13°; O10-C11-C12-C13 71°; C11-C12-C13-C14 -59°; C12-C13-C14-C15 172° | 0.102

### CC(=O)N1CO[C@H]2OCO[C@@]2(CC[C@@H]2CCCCSC2)C1

- 1: C1-C2-N4-C5 -173°; O10-C11-C12-C13 60°; C11-C12-C13-C14 -174°; C12-C13-C14-C15 -52° | 0.000
- 2: C1-C2-N4-C5 -173°; O10-C11-C12-C13 178°; C11-C12-C13-C14 171°; C12-C13-C14-C15 -177° | 0.059
- 3: C1-C2-N4-C5 -171°; O10-C11-C12-C13 176°; C11-C12-C13-C14 163°; C12-C13-C14-C15 -174° | 0.076
- 4: C1-C2-N4-C5 -1°; O10-C11-C12-C13 73°; C11-C12-C13-C14 -59°; C12-C13-C14-C15 -65° | 0.098
- 5: C1-C2-N4-C5 -6°; O10-C11-C12-C13 -54°; C11-C12-C13-C14 179°; C12-C13-C14-C15 -169° | 0.110